Conformers, computed (gas phase, atoms numbered as in the SMILES, hydrogens last, ±0.1 kcal/mol)

OB(O)[C@@]12CC[C@@H](Br)C[C@@H](Oc3ncc4c(n3)CCO4)[C@@H]1N2:

conformer: shape | energy above the lowest (kcal/mol)
- 1: H23-O1-B2-O3 -2°; O1-B2-O3-H24 1°; O1-B2-C4-C5 170°; C9-C10-O11-C12 -78°; C10-O11-C12-N13 -1° | 0.00
- 2: H23-O1-B2-O3 180°; O1-B2-O3-H24 173°; O1-B2-C4-C5 -26°; C9-C10-O11-C12 -159°; C10-O11-C12-N13 5°; hydrogen bond O3-H···N22 2.12 Å | 0.10
- 3: H23-O1-B2-O3 -2°; O1-B2-O3-H24 0°; O1-B2-C4-C5 169°; C9-C10-O11-C12 -79°; C10-O11-C12-N13 180° | 0.41
- 4: H23-O1-B2-O3 -180°; O1-B2-O3-H24 -1°; O1-B2-C4-C5 -9°; C9-C10-O11-C12 -158°; C10-O11-C12-N13 -166° | 0.46
- 5: H23-O1-B2-O3 -2°; O1-B2-O3-H24 1°; O1-B2-C4-C5 163°; C9-C10-O11-C12 -165°; C10-O11-C12-N13 1° | 3.64

O=[N+]([O-])[C@@H]1CCC[C@@H](C2CC2)N1:

- 1: O1-N2-C4-C5 -38°; C7-C8-C9-C10 -157°; N2 on C4 axial; C9 on C8 equatorial | 0.00
- 2: O1-N2-C4-C5 144°; C7-C8-C9-C10 149°; N2 on C4 axial; C9 on C8 equatorial | 2.14
- 3: O1-N2-C4-C5 132°; C7-C8-C9-C10 88° | 7.74

C=C[C@@H]1CCCSC1:

- 1: C1-C2-C3-C4 -119°; C2 on C3 equatorial | 0.00
- 2: C1-C2-C3-C4 6°; C2 on C3 equatorial | 0.34
- 3: C1-C2-C3-C4 -113°; C2 on C3 axial | 1.27
- 4: C1-C2-C3-C4 -18°; C2 on C3 axial | 2.12
- 5: C1-C2-C3-C4 -114° | 5.28

CN[C@@H]1CNC[C@@H](Cc2cnc(P(C)C)[nH]2)C1:

- 1: C1-N2-C3-C4 -165°; C6-C7-C8-C9 82°; C7-C8-C9-C10 117°; N11-C12-P13-C14 -175°; N2 on C3 equatorial; C8 on C7 axial; hydrogen bond N16-H···N5 2.02 Å | 0.00
- 2: C1-N2-C3-C4 -74°; C6-C7-C8-C9 -61°; C7-C8-C9-C10 118°; N11-C12-P13-C14 -47°; N2 on C3 equatorial; C8 on C7 axial | 1.83
- 3: C1-N2-C3-C4 -66°; C6-C7-C8-C9 -64°; C7-C8-C9-C10 105°; N11-C12-P13-C14 49°; N2 on C3 axial; C8 on C7 equatorial | 1.84
- 4: C1-N2-C3-C4 -63°; C6-C7-C8-C9 -59°; C7-C8-C9-C10 -82°; N11-C12-P13-C14 55°; N2 on C3 axial; C8 on C7 equatorial | 2.16
- 5: C1-N2-C3-C4 -65°; C6-C7-C8-C9 176°; C7-C8-C9-C10 -117°; N11-C12-P13-C14 -45°; N2 on C3 equatorial; C8 on C7 axial | 2.53

C=C([SiH3])/C=C/CCl:

- 1: C1-C2-C4-C5 -179°; C4-C5-C6-Cl7 119° | 0.00
- 2: C1-C2-C4-C5 -180°; C4-C5-C6-Cl7 0° | 0.73
- 3: C1-C2-C4-C5 44°; C4-C5-C6-Cl7 117° | 2.62
- 4: C1-C2-C4-C5 44°; C4-C5-C6-Cl7 -116° | 2.66

C=C([SiH3])/C=C\CCl:

- 1: C1-C2-C4-C5 51°; C4-C5-C6-Cl7 -104° | 0.00
- 2: C1-C2-C4-C5 -55°; C4-C5-C6-Cl7 -124° | 0.57